## Geometry and vibrations (computed, isolated molecules, Å, at the energy minimum)

### CO/C(CSC)=N/CC1CC1, C8H15NOS

Vibrational wavenumbers, cm⁻¹: 18, 34, 69, 93, 109, 126, 177, 190, 200, 256, 276, 294, 317, 343, 456, 539, 576, 680, 730, 784, 792, 811, 814, 848, 882, 893, 980, 993, 1009, 1052, 1052, 1060, 1081, 1084, 1138, 1144, 1184, 1185, 1205, 1224, 1235, 1260, 1283, 1328, 1362, 1402, 1413, 1458, 1462, 1474, 1479, 1487, 1489, 1489, 1508, 1514, 1732, 2988, 3038, 3048, 3053, 3073, 3129, 3134, 3140, 3146, 3148, 3149, 3162, 3166, 3234, 3246
Zero-point energy: 586 kJ/mol
Entropy at 298.15 K (vibrations below 60 cm^-1 counted as 60): 478.8 J/(mol K)
Rotational constants (GHz): 1.398, 0.559, 0.456

26
CO/C(CSC)=N/CC1CC1 C8H15NOS
H 0.246 3.208 2.886
H -0.303 0.985 3.959
H -0.292 -2.919 -2.917
H -1.859 2.013 2.316
H 3.302 -0.992 -1.203
H 1.109 2.313 1.544
C 2.478 -0.531 -0.668
H -1.484 1.733 -0.137
H -0.460 -0.301 -3.087
H -1.847 0.175 0.604
C 0.216 -0.061 -1.080
S -1.956 -1.626 -1.750
C 0.322 2.317 2.282
H 0.574 0.143 2.592
C -0.005 0.992 2.921
H -1.539 0.663 -2.063
H 0.003 -2.913 -1.163
C -0.942 1.597 1.921
C -0.760 -2.958 -1.936
O 1.368 -0.583 -1.561
C -0.885 -0.206 -2.090
H 2.713 0.499 -0.411
C -1.102 0.974 0.555
H 2.257 -1.075 0.248
H -1.317 -3.887 -1.839
N 0.164 0.441 0.079

### COC(=O)c1cnc(CN)nc1, C7H9N3O2

Vibrational wavenumbers, cm⁻¹: 17, 53, 73, 124, 140, 160, 210, 246, 304, 324, 340, 400, 420, 477, 526, 649, 664, 757, 780, 807, 856, 914, 930, 990, 1000, 1012, 1062, 1135, 1162, 1172, 1186, 1216, 1228, 1272, 1302, 1334, 1375, 1397, 1419, 1469, 1482, 1491, 1497, 1508, 1598, 1641, 1678, 1786, 3042, 3070, 3121, 3154, 3185, 3192, 3199, 3506, 3586
Zero-point energy: 434 kJ/mol
Entropy at 298.15 K (vibrations below 60 cm^-1 counted as 60): 447.2 J/(mol K)
Rotational constants (GHz): 3.248, 0.439, 0.392

21
COC(=O)c1cnc(CN)nc1 C7H9N3O2
H -1.989 -0.349 -3.719
C -0.119 0.369 -3.433
N -1.437 0.439 -4.034
C -0.082 0.166 -1.936
C 0.016 -0.229 0.701
C 0.018 -0.472 2.162
H 0.443 1.271 -3.663
H 0.220 0.322 4.648
O -0.825 -1.111 2.741
H 1.175 -1.152 4.417
O 1.066 0.103 2.766
H 1.822 0.940 0.575
C 0.992 0.504 0.036
H 0.428 -0.462 -3.884
H -1.794 -1.338 0.379
C 1.111 -0.092 4.185
H 1.999 0.430 4.521
C -1.009 -0.752 -0.080
N -1.067 -0.559 -1.395
H -1.919 1.265 -3.706
N 0.951 0.706 -1.280

### Cc1ccc([C@@H](CN)Cc2ccc(N)cc2)cc1, C16H20N2

Vibrational wavenumbers, cm⁻¹: 5, 19, 32, 39, 54, 74, 124, 147, 168, 189, 218, 262, 274, 308, 334, 344, 350, 402, 412, 416, 419, 469, 505, 526, 536, 584, 650, 652, 655, 696, 732, 738, 789, 820, 826, 829, 836, 853, 858, 870, 896, 949, 960, 966, 971, 983, 1009, 1034, 1038, 1044, 1065, 1069, 1093, 1118, 1128, 1143, 1165, 1184, 1199, 1204, 1227, 1239, 1246, 1290, 1302, 1315, 1334, 1343, 1356, 1359, 1382, 1385, 1405, 1417, 1446, 1472, 1486, 1497, 1500, 1503, 1555, 1559, 1622, 1634, 1658, 1665, 1666, 1675, 3013, 3026, 3038, 3038, 3072, 3082, 3104, 3127, 3160, 3162, 3166, 3166, 3178, 3179, 3183, 3183, 3492, 3562, 3574, 3663
Zero-point energy: 861 kJ/mol
Entropy at 298.15 K (vibrations below 60 cm^-1 counted as 60): 564.6 J/(mol K)
Rotational constants (GHz): 0.534, 0.297, 0.213

38
Cc1ccc([C@@H](CN)Cc2ccc(N)cc2)cc1 C16H20N2
H -3.806 0.124 1.388
H 0.752 -1.850 -0.332
C 1.020 -1.602 0.687
C 1.298 1.431 -4.161
H -3.632 -0.421 -0.262
H 0.231 2.038 0.340
N -3.811 1.631 -0.037
C 2.356 -1.637 1.063
C 2.734 -1.311 2.365
C 0.480 1.155 -2.932
H 4.666 -1.899 2.181
H 2.018 -0.691 4.292
C 0.410 -0.918 2.889
C -1.420 -1.145 1.175
H -1.514 0.982 1.414
N 4.086 -1.288 2.732
C -3.311 0.350 0.441
C -1.025 0.585 -0.605
H 0.690 1.366 -5.062
C 1.743 -0.948 3.277
H -2.081 -0.804 -1.865
H -0.344 -0.638 3.615
H -2.062 -1.378 2.027
C 0.021 -1.244 1.591
H 3.113 -1.913 0.340
C -1.290 -0.066 -1.812
H -0.782 -0.299 -3.879
H 4.242 -1.439 3.715
H 1.535 2.543 -1.685
C 0.742 1.807 -1.730
C -0.552 0.216 -2.955
C -1.796 0.252 0.648
H -1.637 -1.883 0.398
H 2.108 0.707 -4.258
H -3.359 1.870 -0.911
C 0.001 1.527 -0.586
H -3.567 2.365 0.617
H 1.745 2.423 -4.121